## Geometry, calculated (gas phase, Å, at the energy minimum)

### OB(O)/C=C/c1ccco1, C6H7BO3

Rotational constants (GHz): 4.568, 0.562, 0.501

17
OB(O)/C=C/c1ccco1 C6H7BO3
H 1.2060 -1.9591 1.9415
C 2.1487 -1.7887 -1.1824
C -0.3047 0.1359 0.5029
C 2.3038 -2.3920 0.0223
H -2.2301 2.8760 -1.5993
O -2.3947 1.9592 1.4233
O 1.1971 -0.8234 -1.1216
H 2.9893 -3.1872 0.2531
H -0.6367 0.0974 1.5336
C 1.3765 -1.7534 0.8996
H -3.0849 2.6033 1.5913
O -2.5735 2.9066 -0.7069
H 2.6183 -1.9238 -2.1390
C -0.8619 1.0251 -0.3399
B -1.9768 1.9983 0.1266
H -0.5040 1.0334 -1.3650
C 0.7276 -0.8078 0.1598

### OB(O)/C=C/c1cccs1, C6H7BO2S

Rotational constants (GHz): 3.436, 0.498, 0.435

17
OB(O)/C=C/c1cccs1 C6H7BO2S
S 0.5041 2.0171 0.8048
O 1.5588 -3.4532 1.4435
H 1.2268 -0.6165 1.3697
O 0.0518 -3.4210 -0.3433
B 0.7721 -2.7315 0.5857
C -0.2567 3.3813 0.1045
H -0.6844 -1.0566 -0.9668
H -1.7192 1.1360 -1.8807
C -0.3037 0.9344 -0.2686
C -1.1231 1.6279 -1.1264
H 0.1980 -4.3661 -0.2711
H 2.0388 -2.9068 2.0644
H -0.0420 4.3681 0.4777
C -0.1180 -0.5020 -0.2255
C -1.0975 3.0300 -0.9135
H -1.6717 3.7429 -1.4841
C 0.6659 -1.1839 0.6298